# Interaction energies, calculated (gas phase, molecules kept rigid in the shapes that they have in contact, zero with the same shapes far apart, machine-learned potential, ±0.1 kcal/mol)

## C=C(C)[C@@H](C)Br and S, Br···S

distance (Å)	energy (kcal/mol)
3.63	-2.0
3.83	-3.1
4.03	-3.3
4.23	-3.2
4.43	-2.8
4.73	-2.3
5.03	-1.7
5.53	-1.1
6.03	-0.7
7.03	-0.3
8.03	-0.1
10.03	0.0

## C=CCC=C and ClC(Cl)Cl, C···Cl

distance (Å)	energy (kcal/mol)
3.38	-2.5
3.58	-3.7
3.78	-4.1
3.98	-3.9
4.18	-3.5
4.48	-2.7
4.78	-2.0
5.28	-1.2
5.78	-0.7
6.78	-0.2
7.78	-0.1
9.78	0.0